Computed positions (bohr) and forces (hartree/bohr, ±0.00018), a distorted molecule. Atoms in the order of the SMILES, hydrogens last

## C=C(/C=C/CCl)C(F)(F)F

Energy above the relaxed shape: 0.0101 hartree

{"atoms": ["C", "C", "C", "C", "C", "Cl", "C", "F", "F", "F", "H", "H", "H", "H", "H", "H"],
 "positions": [[-4.318, -0.278, 1.685], [-2.169, 0.507, 0.61], [-0.031, -1.324, 0.323], [2.229, -0.573, -0.748], [4.286, -2.461, -1.03], [6.973, -1.575, 0.844], [-1.961, 3.198, -0.287], [-1.48, 3.309, -2.772], [-0.079, 4.425, 0.882], [-4.067, 4.518, 0.117], [-5.91, 0.968, 1.932], [-4.49, -2.205, 2.336], [-0.307, -3.089, 0.932], [2.631, 1.319, -1.406], [4.968, -2.564, -2.965], [3.705, -4.326, -0.402]],
 "forces": [[-0.0022, 0.0031, -0.0001], [0.0051, -0.0237, 0.0048], [0.033, 0.1174, -0.046], [-0.0281, -0.0275, 0.0185], [0.0021, 0.0006, -0.0017], [0.0006, 0.0, 0.0002], [0.005, -0.0023, -0.0007], [-0.0003, 0.0002, -0.0001], [-0.0006, -0.0001, -0.0002], [0.0001, -0.0012, 0.0003], [-0.0006, -0.0003, 0.0004], [-0.0002, 0.0002, 0.0], [-0.0102, -0.0665, 0.0229], [-0.0044, -0.0001, 0.0018], [0.0004, -0.0004, 0.0001], [0.0003, 0.0005, -0.0002]]}